Enthalpies of isomers, computed (gas phase, 298.15 K, ±0.012 eV):

C15H16N4O4S:

isomer	enthalpy above the lowest of these (eV)
CC(=O)N[C@@H]1C[C@@H]1C(=O)Nc1ccnc2cncc(S(C)(=O)=O)c12	0.000
CC(=O)N[C@@H]1C[C@H]1C(=O)Nc1ccnc2cncc(S(C)(=O)=O)c12	0.195

C10H14O2:

isomer	enthalpy above the lowest of these (eV)
CC[C@H]1C=C[C@@H](CC(=O)O)C=C1	0.000
CC[C@H]1C=C[C@H](CC(=O)O)C=C1	0.007